Reaction thermochemistry, computed (gas phase, 298.15 K, ±3 kJ/mol)

reaction	reaction enthalpy (kJ/mol)
CS(=O)C(=O)CC(=O)CN + methane, C ⇌ CC(=O)CC(=O)S(C)=O + methylamine, CN	24.3
CS(=O)C(=O)CC(=O)CN + methanol, CO ⇌ COC(O)(CN)CC(=O)S(C)=O	-42.9
CS(=O)C(=O)CC(=O)CN + hydrogen, [H][H] ⇌ CS(=O)C(=O)CC(O)CN	-71.6
CS(=O)C(=O)CC(=O)CN + hydrogen cyanide, C#N ⇌ CS(=O)C(=O)CC(O)(C#N)CN	-44.5
C#CCCC(C)Cl + water, O ⇌ C#CCCC(C)O + hydrogen chloride, Cl	23.2
C#CCCC(C)Cl + chlorine, ClCl ⇌ C#CCC(Cl)C(C)Cl + hydrogen chloride, Cl	-119.7
C#CCCC(C)Cl ⇌ C#CCC=CC + hydrogen chloride, Cl	69.9
C#CCCC(C)Cl + methane, C ⇌ C#CCCC + chloroethane, CCCl	26.3
COC(=O)CC1CCCCCC1 + water, O ⇌ methanol, CO + O=C(O)CC1CCCCCC1	19.3
COC(=O)CC1CCCCCC1 + methane, C ⇌ CCC1CCCCCC1 + methyl formate, COC=O	44.0
COC(=O)CC1CCCCCC1 + chlorine, ClCl ⇌ O=C(CC1CCCCCC1)OCCl + hydrogen chloride, Cl	-117.8
COC(=O)CC1CCCCCC1 + chlorine, ClCl ⇌ COC(=O)CC1CCCCC(Cl)C1 + hydrogen chloride, Cl	-137.0
CC(=O)OCCc1ccc([N+](=O)[O-])cc1 + nitric acid, O[N+](=O)[O-] ⇌ CC(=O)OCCc1ccc([N+](=O)[O-])cc1[N+](=O)[O-] + water, O	-107.1
CC(=O)OCCc1ccc([N+](=O)[O-])cc1 + chlorine, ClCl ⇌ CC(=O)OCCc1ccc([N+](=O)[O-])cc1Cl + hydrogen chloride, Cl	-120.0
CC(=O)OCCc1ccc([N+](=O)[O-])cc1 + methane, C ⇌ ethane, CC + O=COCCc1ccc([N+](=O)[O-])cc1	42.4
CC(=O)OCCc1ccc([N+](=O)[O-])cc1 + chlorine, ClCl ⇌ CC(=O)OCCc1ccc([N+](=O)[O-])c(Cl)c1 + hydrogen chloride, Cl	-93.2
CC(=O)OCC(C)O[N+](=O)[O-] + water, O ⇌ CC(=O)OCC(C)O + nitric acid, O[N+](=O)[O-]	18.9
CC(=O)OCC(C)O[N+](=O)[O-] + methane, C ⇌ CC(C)O[N+](=O)[O-] + methyl acetate, COC(C)=O	16.7
CC(=O)OCC(C)O[N+](=O)[O-] + water, O ⇌ acetic acid, CC(=O)O + CC(CO)O[N+](=O)[O-]	14.0
CC(=O)OCC(C)O[N+](=O)[O-] + methane, C ⇌ ethyl acetate, CCOC(C)=O + ethyl nitrate, CCO[N+](=O)[O-]	20.3
c1ncc(CCc2cncnn2)cn1 + chlorine, ClCl ⇌ Clc1ncncc1CCc1cncnn1 + hydrogen chloride, Cl	-133.2
c1ncc(CCc2cncnn2)cn1 + chlorine, ClCl ⇌ ClC(Cc1cncnn1)c1cncnc1 + hydrogen chloride, Cl	-117.4
c1ncc(CCc2cncnn2)cn1 + nitric acid, O[N+](=O)[O-] ⇌ O=[N+]([O-])c1ncc(CCc2cncnn2)cn1 + water, O	-103.9
c1ncc(CCc2cncnn2)cn1 + methane, C ⇌ CCc1cncnn1 + Cc1cncnc1	12.7